Computed electron affinities of radicals (gas phase, 298.15 K, machine-learned potential, ±2 kJ/mol)

radical: anion; electron affinity (kJ/mol)
COc1ccc(CN([CH]C(C)=O)C=O)cc1: COc1ccc(CN(C=O)[CH-]C(C)=O)cc1; 206
[CH2]C(=O)CN(C=O)Cc1ccc(OC)cc1: [CH2-]C(=O)CN(C=O)Cc1ccc(OC)cc1; 234
CP(C)CN([CH]C#N)C=O: CP(C)CN(C=O)[CH-]C#N; 186
CP(C)CN([CH]C=O)C=O: CP(C)CN(C=O)[CH-]C=O; 210